Bonds broken and formed, calculated (gas phase, 298.15 K, bond dissociation enthalpies in kcal/mol, machine-learned potential, ±0.5 kcal/mol)

C=CCCN=C(CC1CC1)OC + [H][H] → C=CCC + COC(=N)CC1CC1: ΔH -16.0 kcal/mol
  broken: C-N in C=CCCN=C(CC1CC1)OC 80.3, H-H in [H][H] 104.1
  formed: C-H in C=CCC 101.6, N-H in COC(=N)CC1CC1 98.8